Calculated geometry and vibrations of Cc1cocc1N, C5H7NO (isolated molecules, Å, at the energy minimum)

14
Cc1cocc1N
C 1.159 -1.364 0.380
C 0.335 -0.354 -0.343
C 0.284 -0.099 -1.673
O -0.606 0.882 -1.959
C -1.139 1.280 -0.763
C -0.604 0.557 0.253
N -0.925 0.572 1.619
H 1.756 -1.946 -0.318
H 1.842 -0.891 1.087
H 0.525 -2.049 0.943
H 0.803 -0.528 -2.511
H -1.879 2.057 -0.807
H -1.445 1.392 1.889
H -0.107 0.491 2.203

Vibrational wavenumbers, cm⁻¹: 144, 182, 228, 243, 323, 426, 599, 620, 639, 700, 725, 777, 789, 886, 1011, 1067, 1070, 1111, 1203, 1228, 1274, 1334, 1422, 1449, 1492, 1510, 1603, 1654, 1692, 3033, 3093, 3128, 3275, 3285, 3541, 3637
Zero-point energy: 3.124 eV
Entropy at 298.15 K (vibrations below 60 cm^-1 counted as 60): 337.2 J/(mol K)
Rotational constants (GHz): 3.826, 3.159, 1.754